Tautomers (computed, gas phase, 298.15 K, ±0.016 eV):

| tautomer A | tautomer B | ΔH (A to B) (eV) | ΔG (A to B) (eV) |
| --- | --- | --- | --- |
| CC(=O)OC(C)CBr | C=C(O)OC(C)CBr | 1.167 | 1.187 |